Deprotonation enthalpies (computed, gas phase, 298.15 K, machine-learned potential, ±0.03 eV):

CC(=O)c1ncnc(B(O)O)n1:

ion formed: atom; deprotonation enthalpy (eV)
CC(=O)c1ncnc(B([O-])O)n1: O; 14.755
[CH2-]C(=O)c1ncnc(B(O)O)n1: C; 15.554

CS(=O)(=O)c1cc(=O)c2ccccc2o1:

[CH2-]S(=O)(=O)c1cc(=O)c2ccccc2o1: C; 15.122

CCC(=O)c1cccc(NC(C)=O)c1:

CCC(=O)c1cccc([N-]C(C)=O)c1: N; 14.851
C[CH-]C(=O)c1cccc(NC(C)=O)c1: C; 15.514
[CH2-]C(=O)Nc1cccc(C(=O)CC)c1: C; 15.694